Effects of one substituent, calculated (isolated molecules, 298.15 K, machine-learned potential, ±0.6 kcal/mol)

Bond dissociation enthalpy:

substituent: molecule; product; bond dissociation enthalpy (kcal/mol)
diazomethyl: CS(=O)(=O)Cc1cccc(C=[N+]=[N-])c1; CS(=O)(=O)Cc1c[c]cc(C=[N+]=[N-])c1 + [H]; 112.9
oxiranyl: CS(=O)(=O)Cc1cccc(C2CO2)c1; CS(=O)(=O)Cc1c[c]cc(C2CO2)c1 + [H]; 113.1
hydroperoxy: CS(=O)(=O)Cc1cccc(OO)c1; CS(=O)(=O)Cc1c[c]cc(OO)c1 + [H]; 113.2
H: CS(=O)(=O)Cc1ccccc1; CS(=O)(=O)Cc1c[c]ccc1 + [H]; 112.9
sulfooxy: CS(=O)(=O)Cc1cccc(OS(=O)(=O)O)c1; CS(=O)(=O)Cc1c[c]cc(OS(=O)(=O)O)c1 + [H]; 113.6
dihydroxyboryl: CS(=O)(=O)Cc1cccc(B(O)O)c1; CS(=O)(=O)Cc1c[c]cc(B(O)O)c1 + [H]; 112.7
azidocarbonyl: CS(=O)(=O)Cc1cccc(C(=O)N=[N+]=[N-])c1; CS(=O)(=O)Cc1c[c]cc(C(=O)N=[N+]=[N-])c1 + [H]; 113.5
acetyl: CC(=O)c1cccc(CS(C)(=O)=O)c1; CC(=O)c1c[c]cc(CS(C)(=O)=O)c1 + [H]; 113.0
methylthio: CSc1cccc(CS(C)(=O)=O)c1; CSc1c[c]cc(CS(C)(=O)=O)c1 + [H]; 112.9
fluoro: CS(=O)(=O)Cc1cccc(F)c1; CS(=O)(=O)Cc1c[c]cc(F)c1 + [H]; 113.4

carbamoyl: CC(=O)CC(N)CC(N)=O; CC(=O)CC(N)[CH]C(N)=O + [H]; 96.4
hydroxymethyl: CC(=O)CC(N)CCO; CC(=O)CC(N)[CH]CO + [H]; 100.0
methoxy: COCC(N)CC(C)=O; CO[CH]C(N)CC(C)=O + [H]; 96.3
methylsulfonyl: CC(=O)CC(N)CS(C)(=O)=O; CC(=O)CC(N)[CH]S(C)(=O)=O + [H]; 100.3
methylthio: CSCC(N)CC(C)=O; CS[CH]C(N)CC(C)=O + [H]; 95.8
cyclopropyl: CC(=O)CC(N)CC1CC1; CC(=O)CC(N)[CH]C1CC1 + [H]; 98.3
fluoro: CC(=O)CC(N)CF; CC(=O)CC(N)[CH]F + [H]; 101.1
mercapto: CC(=O)CC(N)CS; CC(=O)CC(N)[CH]S + [H]; 92.9
H: CC(=O)CC(C)N; [CH2]C(N)CC(C)=O + [H]; 102.3
aminomethyl: CC(=O)CC(N)CCN; CC(=O)CC(N)[CH]CN + [H]; 99.1
amino: CC(=O)CC(N)CN; CC(=O)CC(N)[CH]N + [H]; 91.1
benzyl: CC(=O)CC(N)CCc1ccccc1; CC(=O)CC(N)[CH]Cc1ccccc1 + [H]; 99.1

Deprotonation enthalpy:

substituent: molecule; product; deprotonation enthalpy (kcal/mol)
benzyl: CC(=O)OCN(C)C(=O)CCc1ccccc1; CC(=O)OCN(C)C(=O)[CH-]Cc1ccccc1; 362.2
trifluoromethyl: CC(=O)OCN(C)C(=O)CC(F)(F)F; CC(=O)OCN(C)C(=O)[CH-]C(F)(F)F; 348.6
aminomethyl: CC(=O)OCN(C)C(=O)CCN; CC(=O)OCN(C)C(=O)[CH-]CN; 363.3
hydroxy: CC(=O)OCN(C)C(=O)CO; CC(=O)OCN(C)C(=O)[CH-]O; 365.4
methylsulfonyl: CC(=O)OCN(C)C(=O)CS(C)(=O)=O; CC(=O)OCN(C)C(=O)[CH-]S(C)(=O)=O; 342.2
acetyl: CC(=O)CC(=O)N(C)COC(C)=O; CC(=O)[CH-]C(=O)N(C)COC(C)=O; 342.8
carbamoyl: CC(=O)OCN(C)C(=O)CC(N)=O; CC(=O)OCN(C)C(=O)[CH-]C(N)=O; 341.9
acetamido: CC(=O)NCC(=O)N(C)COC(C)=O; CC(=O)N[CH-]C(=O)N(C)COC(C)=O; 355.4
ethynyl: C#CCC(=O)N(C)COC(C)=O; C#C[CH-]C(=O)N(C)COC(C)=O; 351.0
ethyl: CCCC(=O)N(C)COC(C)=O; CC[CH-]C(=O)N(C)COC(C)=O; 366.3
bromo: CC(=O)OCN(C)C(=O)CBr; CC(=O)OCN(C)C(=O)[CH-]Br; 358.9
chloro: CC(=O)OCN(C)C(=O)CCl; CC(=O)OCN(C)C(=O)[CH-]Cl; 360.2